Bonds broken and formed (computed, gas phase, 298.15 K, bond dissociation enthalpies in kcal/mol, machine-learned potential, ±0.6 kcal/mol)

O=Cc1ccc2c([N+](=O)[O-])c[nH]c2c1 + CCl → C + O=Cc1ccc2c([N+](=O)[O-])c(Cl)[nH]c2c1; broken H-C in O=Cc1ccc2c([N+](=O)[O-])c[nH]c2c1 122.0, C-Cl in CCl 83.6; formed H-C in C 104.7, C-Cl in O=Cc1ccc2c([N+](=O)[O-])c(Cl)[nH]c2c1 100.7; ΔH 205.6 - 205.4 = 0.2 kcal/mol